## Geometry and vibrations, computed (isolated molecules, Å, at the energy minimum)

### CC(=O)NCC(=N)OCc1ccc(N)cc1, C11H15N3O2

31
C11H15N3O2
H -1.678 -0.832 3.025
H 1.474 -2.947 -0.000
C 2.321 -1.213 0.940
H -3.607 0.911 -0.821
C -2.654 1.430 -0.783
H -1.312 1.858 0.775
C 1.234 0.212 -1.231
H 1.241 1.819 -2.655
H -2.646 -0.731 -2.126
H -0.291 -0.534 1.967
C 1.949 0.867 -0.228
H 3.072 -1.393 2.821
C 2.487 0.172 0.845
C -2.154 0.049 1.152
N -1.774 -0.277 -2.377
C -1.689 0.834 -1.776
H 0.502 -1.690 -1.886
N 2.910 -1.927 1.984
C 1.608 -1.874 -0.061
C 0.607 0.993 -2.344
H 2.474 -2.810 2.185
C 1.071 -1.169 -1.129
N -2.105 1.280 0.553
H 2.090 1.940 -0.289
H 0.374 0.362 -3.198
H 3.049 0.696 1.607
C -1.235 -0.125 2.332
O -0.602 1.632 -1.877
H -1.032 0.817 2.839
O -2.884 -0.837 0.747
H -2.800 2.487 -0.989

Harmonic vibrations (cm^-1): 31, 35, 40, 63, 70, 92, 102, 122, 199, 238, 256, 293, 308, 352, 374, 404, 418, 430, 446, 490, 526, 559, 598, 602, 635, 649, 652, 738, 751, 784, 830, 832, 854, 857, 863, 887, 958, 978, 988, 1001, 1014, 1035, 1061, 1066, 1096, 1111, 1123, 1144, 1198, 1246, 1258, 1282, 1285, 1308, 1348, 1358, 1364, 1380, 1404, 1427, 1470, 1472, 1478, 1494, 1502, 1538, 1561, 1632, 1656, 1674, 1716, 1757, 3045, 3088, 3091, 3122, 3148, 3160, 3163, 3163, 3174, 3180, 3204, 3523, 3570, 3626, 3675
Zero-point energy: 161.1 kcal/mol
Entropy at 298.15 K (vibrations below 60 cm^-1 counted as 60): 534.1 J/(mol K)
Rotational constants (GHz): 0.738, 0.430, 0.336

### CC(=O)OCC(=N)OCC(=O)O, C6H9NO5

21
C6H9NO5
C 0.740 -1.962 -2.194
C 0.289 1.887 2.252
C 0.271 0.572 0.336
O 0.880 0.842 1.511
H 0.770 -1.497 0.406
N -0.671 1.282 -0.111
H -1.061 -2.287 -3.275
O -1.461 0.333 2.855
C 0.901 -0.650 -0.265
H 0.980 2.122 3.059
H 0.124 2.770 1.639
H -0.983 0.911 -1.002
C -1.029 1.450 2.851
O 1.640 -2.646 -1.788
O -1.646 2.500 3.422
H -2.467 2.162 3.802
H 1.970 -0.494 -0.406
H 0.395 -3.005 -4.007
C -0.003 -2.145 -3.481
O 0.263 -0.895 -1.513
H 0.099 -1.251 -4.092

Harmonic vibrations (cm^-1): 27, 38, 47, 69, 77, 111, 121, 189, 265, 277, 291, 362, 440, 498, 528, 554, 604, 621, 642, 660, 712, 877, 882, 896, 968, 1002, 1040, 1055, 1060, 1074, 1117, 1143, 1180, 1259, 1273, 1304, 1328, 1347, 1412, 1434, 1451, 1478, 1482, 1489, 1498, 1740, 1813, 1845, 3067, 3075, 3090, 3125, 3142, 3149, 3185, 3536, 3776
Zero-point energy: 101.1 kcal/mol
Entropy at 298.15 K (vibrations below 60 cm^-1 counted as 60): 478.3 J/(mol K)
Rotational constants (GHz): 2.730, 0.359, 0.351

### CC(=O)OCC(=N)OCOc1ccccc1, C11H13NO4

29
C11H13NO4
C -1.669 4.458 1.137
H -0.521 -2.739 0.115
H -0.391 0.189 -2.822
C -0.533 2.509 0.262
H 0.571 1.241 -1.745
H -3.437 5.055 0.071
H -1.738 5.250 1.868
H 2.230 -1.862 -1.480
H 0.340 -1.691 1.235
H -3.259 3.233 -1.607
C -0.632 3.538 1.197
O -1.478 1.462 -1.732
C -2.623 4.347 0.128
C -0.352 0.671 -1.850
O 0.541 -4.206 1.942
C -2.533 3.333 -0.813
H 2.596 -5.742 1.836
O -0.411 -0.327 -0.827
H 0.264 1.786 0.343
C 0.615 -1.194 -0.827
H 3.558 -4.406 1.154
C 0.410 -2.197 0.273
H 2.651 -5.461 0.080
C 1.452 -4.088 1.169
N 1.567 -1.114 -1.657
C 2.644 -4.988 1.060
O 1.517 -3.091 0.256
C -1.484 2.420 -0.748
H 0.108 3.607 1.981

Harmonic vibrations (cm^-1): 16, 20, 32, 54, 63, 66, 93, 155, 188, 194, 228, 251, 306, 322, 389, 419, 495, 510, 532, 555, 584, 604, 622, 643, 701, 702, 766, 801, 833, 893, 905, 931, 968, 978, 998, 1007, 1017, 1021, 1040, 1046, 1074, 1102, 1117, 1126, 1146, 1163, 1172, 1196, 1257, 1262, 1278, 1299, 1336, 1349, 1360, 1412, 1423, 1474, 1482, 1488, 1494, 1499, 1530, 1535, 1641, 1653, 1726, 1814, 3068, 3070, 3074, 3122, 3143, 3152, 3185, 3185, 3192, 3207, 3214, 3220, 3526
Zero-point energy: 145.4 kcal/mol
Entropy at 298.15 K (vibrations below 60 cm^-1 counted as 60): 535.5 J/(mol K)
Rotational constants (GHz): 1.298, 0.189, 0.176